Proton affinities of C=CC(COC)N=C=O, computed (gas phase, 298.15 K, machine-learned potential, ±2 kJ/mol):

ion formed: atom, proton affinity (kJ/mol)
C=CC(COC)[NH+]=C=O: N, 822.4
C=CC(C[OH+]C)N=C=O: O, 819.7
C=CC(COC)N=C=[OH+]: O, 745.7